**Bond strengths of C=C(OC(F)(F)F)C1CCC(C(=O)O)CCSC1 (computed, gas phase, 298.15 K, from a machine-learned potential, ±0.03 eV)**

bond: radicals formed; bond dissociation enthalpy (eV)
C-O: C=[C]C1CCC(C(=O)O)CCSC1 + [O]C(F)(F)F; 4.689
C-O: C=C([O])C1CCC(C(=O)O)CCSC1 + F[C](F)F; 3.421
C-F: C=C(O[C](F)F)C1CCC(C(=O)O)CCSC1 + [F] (fluorine atom); 5.523
C-C: C=[C]OC(F)(F)F + O=C(O)C1CC[CH]CSCC1; 4.262
C-C: C=C(OC(F)(F)F)C1CC[CH]CCSC1 + O=[C]O; 3.813
C-O: C=C(OC(F)(F)F)C1CCC([C]=O)CCSC1 + [OH] (hydroxyl radical); 4.724
C-H: [CH]=C(OC(F)(F)F)C1CCC(C(=O)O)CCSC1 + [H] (hydrogen atom); 4.938
C-H: C=C(OC(F)(F)F)[C]1CCC(C(=O)O)CCSC1 + [H] (hydrogen atom); 3.609
C-H: C=C(OC(F)(F)F)C1[CH]CC(C(=O)O)CCSC1 + [H] (hydrogen atom); 4.175
C-H: C=C(OC(F)(F)F)C1C[CH]C(C(=O)O)CCSC1 + [H] (hydrogen atom); 4.064
C-H: C=C(OC(F)(F)F)C1CC[C](C(=O)O)CCSC1 + [H] (hydrogen atom); 3.712
O-H: C=C(OC(F)(F)F)C1CCC(C([O])=O)CCSC1 + [H] (hydrogen atom); 4.722
C-H: C=C(OC(F)(F)F)C1CCC(C(=O)O)[CH]CSC1 + [H] (hydrogen atom); 4.161
C-H: C=C(OC(F)(F)F)C1CCC(C(=O)O)C[CH]SC1 + [H] (hydrogen atom); 3.918
C-H: C=C(OC(F)(F)F)C1[CH]SCCC(C(=O)O)CC1 + [H] (hydrogen atom); 4.101